Enthalpies of isomers (computed, gas phase, 298.15 K):

**C9H13NOS (±0.5 kcal/mol)**

{"isomer": "CC(C)(C)/C=C/c1csnc1O", "delta_h_relative_to_the_lowest_isomer_listed_kcal_per_mol": 0.0}
{"isomer": "COc1ccc(C[C@@H](N)S)cc1", "delta_h_relative_to_the_lowest_isomer_listed_kcal_per_mol": 2.8}
{"isomer": "CSCNc1cccc(CO)c1", "delta_h_relative_to_the_lowest_isomer_listed_kcal_per_mol": 3.3}
{"isomer": "c1cc(OC2CCCCC2)sn1", "delta_h_relative_to_the_lowest_isomer_listed_kcal_per_mol": 3.3}
{"isomer": "CN(C)COc1cccc(S)c1", "delta_h_relative_to_the_lowest_isomer_listed_kcal_per_mol": 12.2}
{"isomer": "C#CCC(=O)N[C@@H]1CCCSC1", "delta_h_relative_to_the_lowest_isomer_listed_kcal_per_mol": 18.9}

**C5H9NO3 (±0.19 kcal/mol)**

{"isomer": "N[C@@H](CC(=O)O)[C@H]1CO1", "delta_h_relative_to_the_lowest_isomer_listed_kcal_per_mol": 0.0}
{"isomer": "N[C@@H](CC(=O)O)[C@@H]1CO1", "delta_h_relative_to_the_lowest_isomer_listed_kcal_per_mol": 0.0}

**C6H11ClSi (±0.4 kcal/mol)**

{"isomer": "C[Si](C)(C)C#CCCl", "delta_h_relative_to_the_lowest_isomer_listed_kcal_per_mol": 0.0}
{"isomer": "[SiH3][C@@H]1CCC=C[C@@H]1Cl", "delta_h_relative_to_the_lowest_isomer_listed_kcal_per_mol": 4.9}
{"isomer": "[SiH3][C@@H]1C[C@@H]1/C=C/CCl", "delta_h_relative_to_the_lowest_isomer_listed_kcal_per_mol": 30.1}
{"isomer": "[SiH3]/C(=C/CCl)C1CC1", "delta_h_relative_to_the_lowest_isomer_listed_kcal_per_mol": 32.1}
{"isomer": "C#CC[C@@H](Cl)CC[SiH3]", "delta_h_relative_to_the_lowest_isomer_listed_kcal_per_mol": 35.0}
{"isomer": "C#CCCC[C@@H]([SiH3])Cl", "delta_h_relative_to_the_lowest_isomer_listed_kcal_per_mol": 37.5}

**C11H9NO3 (±0.2 kcal/mol)**

{"isomer": "C=C(/C=C/C=O)c1ccc([N+](=O)[O-])cc1", "delta_h_relative_to_the_lowest_isomer_listed_kcal_per_mol": 0.0}
{"isomer": "C=C(/C=C\\C=O)c1ccc([N+](=O)[O-])cc1", "delta_h_relative_to_the_lowest_isomer_listed_kcal_per_mol": 3.2}

**C6H9NO (±0.18 kcal/mol)**

{"isomer": "C=C/C=C(/C=O)CN", "delta_h_relative_to_the_lowest_isomer_listed_kcal_per_mol": 0.0}
{"isomer": "C=C/C=C(\\C=O)CN", "delta_h_relative_to_the_lowest_isomer_listed_kcal_per_mol": 2.0}

**C9H15F (±0.2 kcal/mol)**

{"isomer": "FC[C@@H]1CC[C@@H](C2CC2)C1", "delta_h_relative_to_the_lowest_isomer_listed_kcal_per_mol": 0.0}
{"isomer": "FC[C@@H]1CC[C@H](C2CC2)C1", "delta_h_relative_to_the_lowest_isomer_listed_kcal_per_mol": 0.3}